Calculated enthalpies of isomers (isolated molecules, 298.15 K)

**C7H12O2 (±1.7 kJ/mol)**

isomer	relative enthalpy (kJ/mol)
CO[C@H]1CC[C@@H]1C(C)=O	182.1
COC(=O)[C@H]1CC[C@@H]1C	110.6
CC(=O)[C@H]1CC[C@@H](O)C1	60.3
COC(=O)C1CCCC1 (methoxycarbonylcyclopentane)	43.8
CC(=O)OC1CCCC1 (acetoxycyclopentane)	23.7
O=C(O)CC1CCCC1 (carboxymethylcyclopentane)	0.0

**C9H15NO (±0.9 kJ/mol)**

isomer	relative enthalpy (kJ/mol)
N[C@H]1C[C@H](C2CC2)CCC1=O	8.6
N[C@H]1C[C@@H](C2CC2)CCC1=O	0.0

**C9H12F2O3 (±1 kJ/mol)**

isomer	relative enthalpy (kJ/mol)
CC(=O)[C@]12CCOC[C@H](C(F)F)[C@@H]1O2	96.7
CC(=O)[C@]12CCOC[C@@H](C(F)F)[C@@H]1O2	82.8
CC(=O)[C@]12CCOC[C@H](C(F)F)[C@H]1O2	1.4
CC(=O)[C@]12CCOC[C@@H](C(F)F)[C@H]1O2	0.0

**C10H16O2 (±0.9 kJ/mol)**

isomer	relative enthalpy (kJ/mol)
O=C(O)[C@H]1CCC[C@@H]2CCC[C@H]21	8.4
O=C(O)[C@H]1CCC[C@@H]2CCC[C@@H]21	4.0
O=C(O)[C@H]1CCC[C@H]2CCC[C@H]21	2.8
O=C(O)[C@H]1CCC[C@H]2CCC[C@@H]21	0.0

**C13H19N (±1 kJ/mol)**

isomer	relative enthalpy (kJ/mol)
CC(C)(C)[C@H]1C[C@H]1c1ccc(N)cc1	10.6
CC(C)(C)[C@H]1C[C@@H]1c1ccc(N)cc1	0.0

**C7H7F3O3 (±1 kJ/mol)**

isomer	relative enthalpy (kJ/mol)
O=C(O)[C@H]1C[C@@H]1/C=C\OC(F)(F)F	4.8
O=C(O)[C@H]1C[C@H]1/C=C/OC(F)(F)F	4.1
O=C(O)[C@H]1C[C@@H]1/C=C/OC(F)(F)F	3.1
O=C(O)[C@H]1C[C@H]1/C=C\OC(F)(F)F	0.0

**C8H9BrO2 (±2 kJ/mol)**

isomer	relative enthalpy (kJ/mol)
COOc1cccc(CBr)c1	241.7
Br[C@H](C[C@H]1CO1)c1ccco1	137.5
Br[C@H](Cc1ccco1)[C@@H]1CO1	134.2
BrCOCOc1ccccc1	25.6
CC(=O)[C@H](Br)Cc1ccco1	17.6
CC(=O)C[C@H](Br)c1ccco1	17.3
OCc1cccc(OCBr)c1	16.1
OC[C@H](Br)Oc1ccccc1	0.0

**C4H10O2 (±0.7 kJ/mol)**

isomer	relative enthalpy (kJ/mol)
C[C@@H](O)[C@H](C)O	1.5
C[C@H](O)[C@H](C)O	0.0